A distorted molecule, computed positions (Å), relaxed positions (Å), forces (eV/Å, ±0.009) and work on the way back, half of force times distance (eV). Atoms in the order of the SMILES, hydrogens last

CS/C=C/c1ccccc1

C1: at (1.948, 3.325, 2.093); relaxed (2.042, 3.213, 1.975); force (5.848, -4.772, -0.350); work (0.563)
S2: at (2.758, 1.651, 1.431); relaxed (2.715, 1.717, 1.225); force (-2.507, 1.236, 0.131); work (0.081)
C3: at (1.234, 0.873, 0.883); relaxed (1.228, 0.888, 0.841); force (4.193, -3.074, -6.401); work (0.099)
C4: at (1.193, 0.010, -0.336); relaxed (1.087, 0.133, -0.258); force (-14.069, 2.496, 14.605); work (1.469)
C5: at (-0.163, -0.853, -0.508); relaxed (-0.082, -0.692, -0.572); force (10.653, 4.648, -5.939); work (0.996)
C6: at (-0.171, -1.219, -1.938); relaxed (-0.283, -1.105, -1.892); force (-10.526, -3.921, 6.897); work (0.525)
C7: at (-1.418, -1.796, -2.403); relaxed (-1.392, -1.866, -2.243); force (1.638, 0.057, 5.318); work (0.445)
C8: at (-2.335, -2.168, -1.225); relaxed (-2.318, -2.235, -1.275); force (3.638, 0.627, -3.342); work (0.093)
C9: at (-1.896, -1.753, 0.072); relaxed (-2.122, -1.842, 0.046); force (-8.781, -3.728, 1.764); work (1.135)
C10: at (-0.865, -0.977, 0.556); relaxed (-1.014, -1.084, 0.396); force (-4.984, -4.702, -7.929); work (1.257)
H11: at (1.328, 3.062, 2.784); relaxed (1.386, 2.959, 2.805); force (-2.965, -1.879, 5.012); work (0.063)
H12: at (2.767, 3.841, 2.408); relaxed (2.886, 3.783, 2.353); force (1.752, 1.764, 0.740); work (0.033)
H13: at (1.344, 3.693, 1.468); relaxed (1.505, 3.807, 1.241); force (-3.551, 3.283, -5.836); work (0.564)
H14: at (0.350, 0.919, 1.343); relaxed (0.435, 0.969, 1.577); force (-2.899, 0.656, 2.454); work (0.180)
H15: at (1.870, -0.003, -0.861); relaxed (1.886, 0.134, -0.991); force (12.312, -0.626, -9.878); work (0.698)
H16: at (0.391, -0.858, -2.571); relaxed (0.435, -0.819, -2.649); force (6.279, 3.421, -5.571); work (0.422)
H17: at (-1.521, -2.149, -3.396); relaxed (-1.530, -2.172, -3.271); force (-0.524, -0.077, -0.752); work (-0.044)
H18: at (-3.015, -2.953, -1.653); relaxed (-3.177, -2.833, -1.544); force (-0.145, 1.041, 1.912); work (0.178)
H19: at (-2.925, -2.133, 0.856); relaxed (-2.829, -2.140, 0.809); force (3.421, 1.095, -1.747); work (0.201)
H20: at (-0.810, -0.766, 1.445); relaxed (-0.858, -0.815, 1.432); force (1.219, 2.454, 8.912); work (-0.147)

Sum of the work: 8.811 eV. Energy above the relaxed shape: 8.690 eV